## Computed bond dissociation enthalpies (isolated molecules, 298.15 K, some bonds left out, ±0.5 kcal/mol)

### CCc1cnc(Br)nc1

bond: radicals formed; bond dissociation enthalpy (kcal/mol)
C-C: [CH3] + [CH2]c1cnc(Br)nc1; 78.5
C-C: [CH2]C + Brc1nc[c]cn1; 105.3
C-Br: CCc1cn[c]nc1 + [Br]; 78.0
C-H: [CH2]Cc1cnc(Br)nc1 + [H]; 102.0
C-H: C[CH]c1cnc(Br)nc1 + [H]; 88.0
C-H: CCc1[c]nc(Br)nc1 + [H]; 106.9

### CN=C(C)B(O)O

C-N: [CH3] + CC(=[N])B(O)O; 71.4
C-C: CN=[C]B(O)O + [CH3]; 85.1
C-B: C[C]=NC + O[B]O; 100.7
B-O: CN=C(C)[B]O + [OH]; 152.0
C-H: [CH2]N=C(C)B(O)O + [H]; 85.1
C-H: [CH2]C(=NC)B(O)O + [H]; 90.2
O-H: CN=C(C)B([O])O + [H]; 109.2

### C=CCC(N)CC=C

C-C: [CH]=C + [CH2]C(N)CC=C; 101.9
C-C: [CH2]C=C + C=CC[CH]N; 68.2
C-N: C=CC[CH]CC=C + [NH2]; 87.4
C-H: [CH]=CCC(N)CC=C + [H]; 111.2
C-H: C=[C]CC(N)CC=C + [H]; 107.0
C-H: C=C[CH]C(N)CC=C + [H]; 87.4
C-H: C=CC[C](N)CC=C + [H]; 90.2
N-H: C=CCC([NH])CC=C + [H]; 100.8

### CC(=O)c1ncccc1Oc1cn[nH]c1OC(C)NO

C-C: [CH3] + CC(NO)Oc1[nH]ncc1Oc1cccnc1[C]=O; 87.8
C-C: C[C]=O + CC(NO)Oc1[nH]ncc1Oc1[c]nccc1; 90.9
C-O: CC(=O)c1[c]cccn1 + CC(NO)Oc1[nH]ncc1[O]; 71.6
C-O: CC(=O)c1ncccc1[O] + CC(NO)Oc1[c]cn[nH]1; 89.6
C-O: CC(=O)c1ncccc1Oc1[c][nH]nc1 + CC([O])NO; 113.6
C-O: CC(=O)c1ncccc1Oc1cn[nH]c1[O] + C[CH]NO; 55.2
C-C: CC(=O)c1ncccc1Oc1cn[nH]c1O[CH]NO + [CH3]; 93.1
C-N: C[CH]Oc1[nH]ncc1Oc1cccnc1C(C)=O + [NH]O; 75.5
N-O: CC(=O)c1ncccc1Oc1cn[nH]c1OC(C)[NH] + [OH]; 67.0
C-H: [CH2]C(=O)c1ncccc1Oc1cn[nH]c1OC(C)NO + [H]; 95.6
C-H: CC(=O)c1n[c]ccc1Oc1cn[nH]c1OC(C)NO + [H]; 108.5
C-H: CC(=O)c1nc[c]cc1Oc1cn[nH]c1OC(C)NO + [H]; 113.2
C-H: CC(=O)c1ncc[c]c1Oc1cn[nH]c1OC(C)NO + [H]; 114.4
C-H: CC(=O)c1ncccc1Oc1[c]n[nH]c1OC(C)NO + [H]; 116.6
N-H: CC(=O)c1ncccc1OC1=C(OC(C)NO)[N]N=C1 + [H]; 95.2
C-H: C[C](NO)Oc1[nH]ncc1Oc1cccnc1C(C)=O + [H]; 97.2
C-H: [CH2]C(NO)Oc1[nH]ncc1Oc1cccnc1C(C)=O + [H]; 103.8
N-H: CC(=O)c1ncccc1Oc1cn[nH]c1OC(C)[N]O + [H]; 86.3
O-H: CC(=O)c1ncccc1Oc1cn[nH]c1OC(C)N[O] + [H]; 76.5

### N#Cc1cc(Cl)cc(C(N)=O)c1

C-C: [C]#N + NC(=O)c1c[c]cc(Cl)c1; 132.0
C-Cl: N#Cc1c[c]cc(C(N)=O)c1 + [Cl]; 96.0
C-C: N#Cc1c[c]cc(Cl)c1 + N[C]=O; 100.2
C-N: N#Cc1cc(Cl)cc([C]=O)c1 + [NH2]; 99.4
C-H: N#Cc1[c]c(Cl)cc(C(N)=O)c1 + [H]; 116.6
C-H: N#Cc1cc(Cl)[c]c(C(N)=O)c1 + [H]; 113.3
N-H: N#Cc1cc(Cl)cc(C([NH])=O)c1 + [H]; 111.1
C-H: N#Cc1[c]c(C(N)=O)cc(Cl)c1 + [H]; 113.4

### CC(C)(C)C=CC=C=O

C-C: [CH3] + C[C](C)C=CC=C=O; 69.7
C-C: C[C](C)C + [CH]=CC=C=O; 98.9
C-C: [CH]=CC(C)(C)C + [CH]=C=O; 106.6
C-H: [CH2]C(C)(C)C=CC=C=O + [H]; 102.2
C-H: CC(C)(C)[C]=CC=C=O + [H]; 109.2
C-H: CC(C)(C)C=[C]C=C=O + [H]; 105.9
C-H: CC(C)(C)C=C[C]=C=O + [H]; 94.9

### O=C(O)C1CC1=O

C-O: O=[C]C1CC1=O + [OH]; 109.0
O-H: [O]C(=O)C1CC1=O + [H]; 110.9

### C=CCNC=Cc1cccs1

C-C: [CH]=C + [CH2]NC=Cc1cccs1; 91.4
C-N: [CH2]C=C + [NH]C=Cc1cccs1; 49.4
C-N: C=CC[NH] + [CH]=Cc1cccs1; 101.3
C-C: [CH]=CNCC=C + [c]1cccs1; 124.0
C-H: [CH]=CCNC=Cc1cccs1 + [H]; 111.9
C-H: C=[C]CNC=Cc1cccs1 + [H]; 108.0
C-H: C=C[CH]NC=Cc1cccs1 + [H]; 76.5
N-H: C=CC[N]C=Cc1cccs1 + [H]; 77.5
C-H: C=CCN[C]=Cc1cccs1 + [H]; 106.2
C-H: C=CCNC=[C]c1cccs1 + [H]; 105.0
C-H: C=CCNC=Cc1[c]ccs1 + [H]; 113.2
C-H: C=CCNC=Cc1c[c]cs1 + [H]; 115.3
C-H: C=CCNC=Cc1cc[c]s1 + [H]; 117.6